Enthalpies of isomers (computed, gas phase, 298.15 K):

C14H11ClN2O5 (±1.3 kJ/mol)

isomer: ΔH relative to the lowest isomer listed (kJ/mol)
- C#CCC(=O)[C@]1([N+](=O)[O-])OC[C@H](Cl)c2nc(C(C)=O)ccc21: 0.0
- C#CCC(=O)[C@]1([N+](=O)[O-])OC[C@@H](Cl)c2nc(C(C)=O)ccc21: 3.2

C13H14N2O (±1.1 kJ/mol)

- C=CC/N=C(\Cc1ccc(C#N)cc1)OC: 0.0
- C=CC/N=C(/Cc1ccc(C#N)cc1)OC: 18.1

C8H10SSi (±0.8 kJ/mol)

- [SiH3]c1cccc(/C=C/S)c1: 0.0
- [SiH3]c1cccc(/C=C\S)c1: 2.7

C4H9NOS (±0.7 kJ/mol)

- CS/C=C/OCN: 0.0
- CS/C=C\OCN: 1.5

C10H10F3N (±1 kJ/mol)

- FC(F)(F)C/C=N/Cc1ccccc1: 0.0
- FC(F)(F)C/C=N\Cc1ccccc1: 14.9

C12H14O4 (±1.1 kJ/mol)

- COC(=O)/C=C(\O)Cc1ccc(OC)cc1: 0.0
- COC(=O)/C=C(/O)Cc1ccc(OC)cc1: 35.0

C2H3N5O (±1.5 kJ/mol)

- NC(=O)n1cnnn1: 0.0
- O/N=C/c1nn[nH]n1: 216.6
- O/N=C\n1cnnn1: 240.7

C10H16O (±0.9 kJ/mol)

- CC(=O)CC/C=C/C1CCC1: 0.0
- CC(=O)CC/C=C\C1CCC1: 2.5